**Enthalpies of isomers, calculated (isolated molecules, 298.15 K)**

C2H8N2O3Si (±1.5 kJ/mol)

isomer,relative enthalpy (kJ/mol)
NCCO[SiH2][N+](=O)[O-],0
NC[SiH2]OC[N+](=O)[O-],65

C8H14N4O3 (±3 kJ/mol)

isomer,relative enthalpy (kJ/mol)
N[C@@H]1N[C@H]1/N=N/[C@@H]1OCCC[C@@H]1C(=O)O,37
C[C@@H](NO)O[C@@H](CO)Cc1ccnnn1,202
COC(=O)[C@@]1(/N=N/[C@@H]2CCNN2)CCO1,178
COCC(C)(C)COC(=O)n1cnnn1,0

C3H6BrNO2Si (±0.8 kJ/mol)

isomer,relative enthalpy (kJ/mol)
O=C(CBr)O/N=C\[SiH3],0
O=C(CBr)O/N=C/[SiH3],0

C20H17N3O (±4 kJ/mol)

isomer,relative enthalpy (kJ/mol)
Nc1ccc2cccc(C(=O)[C@@]34CCC[C@@H]3c3ncncc34)c2c1,65
c1ccc2c(Cc3cnccc3COc3ncc[nH]3)cccc2c1,0
CN(C)c1cc(/N=C/c2ccc3ocnc3c2)c2ccccc2c1,50

C18H27FN2O (±1.3 kJ/mol)

isomer,relative enthalpy (kJ/mol)
CN(C)c1cc(F)cc([C@@H](O)[C@@H]2CC[C@@H]3CCN[C@@H]3CC2)c1,2
CN(C)c1cc(F)cc([C@@H](O)[C@@H]2CC[C@H]3CCN[C@H]3CC2)c1,0
CN(C)c1cc(F)cc([C@@H](O)[C@@H]2CC[C@H]3CCN[C@@H]3CC2)c1,5
CN(C)c1cc(F)cc([C@@H](O)[C@@H]2CC[C@@H]3CCN[C@H]3CC2)c1,3

C9H9FN4O4 (±3 kJ/mol)

isomer,relative enthalpy (kJ/mol)
CC(=O)[C@@H]1[C@@H](Oc2nnon2)[C@H]2N[C@@]2(F)[C@H]1C=O,388
NC(=O)[C@@H]1C[C@@H](F)c2nncnc2O[C@@H]1C(=O)O,0